Computed enthalpies of homolysis (gas phase, 298.15 K, machine-learned potential, ±0.6 kcal/mol):

**NCC1CCCCC1F**

bond: radicals formed; enthalpy of homolysis (kcal/mol)
C-C: [CH2]N + FC1[CH]CCCC1; 82.5
C-N: [NH2] (amino radical) + [CH2]C1CCCCC1F; 85.6
C-H: N[CH]C1CCCCC1F + [H] (hydrogen atom); 92.7
C-H: NC[C]1CCCCC1F + [H] (hydrogen atom); 98.2
C-H: NCC1CCCC[C]1F + [H] (hydrogen atom); 98.6
N-H: [NH]CC1CCCCC1F + [H] (hydrogen atom); 98.8
C-H: NCC1[CH]CCCC1F + [H] (hydrogen atom); 98.9
C-H: NCC1C[CH]CCC1F + [H] (hydrogen atom); 99.0
C-H: NCC1CC[CH]CC1F + [H] (hydrogen atom); 99.2
C-H: NCC1CCC[CH]C1F + [H] (hydrogen atom); 100.0
C-F: NCC1[CH]CCCC1 + [F] (fluorine atom); 115.5

**O=[N+]([O-])c1ccc2nc(Br)[nH]c2c1**

C-N: O=[N+][O-] + Brc1nc2cc[c]cc2[nH]1; 74.2
C-Br: O=[N+]([O-])c1ccc2n[c][nH]c2c1 + [Br] (bromine atom); 83.5
N-H: O=[N+]([O-])c1ccc2c(c1)[N]C(Br)=N2 + [H] (hydrogen atom); 101.3
C-H: O=[N+]([O-])c1c[c]c2nc(Br)[nH]c2c1 + [H] (hydrogen atom); 115.7
C-H: O=[N+]([O-])c1[c]cc2nc(Br)[nH]c2c1 + [H] (hydrogen atom); 115.8
C-H: O=[N+]([O-])c1[c]c2[nH]c(Br)nc2cc1 + [H] (hydrogen atom); 116.5

**CCc1nc(SC)c[nH]1**

C-S: CCc1nc([S])c[nH]1 + [CH3] (methyl radical); 64.6
C-C: [CH3] (methyl radical) + [CH2]c1nc(SC)c[nH]1; 76.7
N-H: CCC1=NC(SC)=C[N]1 + [H] (hydrogen atom); 83.8
C-H: C[CH]c1nc(SC)c[nH]1 + [H] (hydrogen atom); 86.1
C-S: CCc1n[c]c[nH]1 + C[S]; 91.3
C-H: [CH2]Sc1c[nH]c(CC)n1 + [H] (hydrogen atom); 94.7
C-H: [CH2]Cc1nc(SC)c[nH]1 + [H] (hydrogen atom); 101.2
C-C: [CH2]C (ethyl radical) + CSc1c[nH][c]n1; 108.3
C-H: CCc1nc(SC)[c][nH]1 + [H] (hydrogen atom); 117.5

**N=C(N)CCC(=O)O**

C-C: [CH2]C(=N)N + [CH2]C(=O)O; 81.2
C-C: N=[C]N + [CH2]CC(=O)O; 91.6
C-H: N=C(N)[CH]CC(=O)O + [H] (hydrogen atom); 92.4
C-H: N=C(N)C[CH]C(=O)O + [H] (hydrogen atom); 94.4
C-C: [CH2]CC(=N)N + O=[C]O; 94.9
N-H: [N]=C(N)CCC(=O)O + [H] (hydrogen atom); 96.4
C-N: N=[C]CCC(=O)O + [NH2] (amino radical); 98.0
N-H: [NH]C(=N)CCC(=O)O + [H] (hydrogen atom); 101.7
C-O: N=C(N)CC[C]=O + [OH] (hydroxyl radical); 111.1
O-H: N=C(N)CCC([O])=O + [H] (hydrogen atom); 111.4

**CSc1ccnc(OC(C)=O)c1**

C-S: [CH3] (methyl radical) + CC(=O)Oc1cc([S])ccn1; 72.0
C-O: CSc1ccnc([O])c1 + C[C]=O (acetyl radical); 80.7
C-S: C[S] + CC(=O)Oc1c[c]ccn1; 87.6
C-C: CSc1ccnc(O[C]=O)c1 + [CH3] (methyl radical); 92.2
C-H: [CH2]Sc1ccnc(OC(C)=O)c1 + [H] (hydrogen atom); 94.9
C-O: CSc1c[c]ncc1 + CC([O])=O; 98.3
C-H: [CH2]C(=O)Oc1cc(SC)ccn1 + [H] (hydrogen atom); 98.8
C-H: CSc1c[c]nc(OC(C)=O)c1 + [H] (hydrogen atom); 108.3
C-H: CSc1[c]c(OC(C)=O)ncc1 + [H] (hydrogen atom); 112.5
C-H: CSc1[c]cnc(OC(C)=O)c1 + [H] (hydrogen atom); 114.9

**CC(=O)NC=C(c1ccc(F)cc1)C1CC1**

C-N: C[C]=O (acetyl radical) + [NH]C=C(c1ccc(F)cc1)C1CC1; 79.1
C-C: [CH3] (methyl radical) + O=[C]NC=C(c1ccc(F)cc1)C1CC1; 89.4
N-H: CC(=O)[N]C=C(c1ccc(F)cc1)C1CC1 + [H] (hydrogen atom); 90.7
C-H: CC(=O)NC=C([C]1CC1)c1ccc(F)cc1 + [H] (hydrogen atom); 93.3
C-H: [CH2]C(=O)NC=C(c1ccc(F)cc1)C1CC1 + [H] (hydrogen atom); 97.7
C-C: CC(=O)NC=[C]c1ccc(F)cc1 + [CH]1CC1; 105.7
C-H: CC(=O)NC=C(c1ccc(F)cc1)C1[CH]C1 + [H] (hydrogen atom); 108.7
C-H: CC(=O)N[C]=C(c1ccc(F)cc1)C1CC1 + [H] (hydrogen atom); 110.7
C-H: CC(=O)NC=C(c1[c]cc(F)cc1)C1CC1 + [H] (hydrogen atom); 111.3
C-N: CC([NH])=O + [CH]=C(c1ccc(F)cc1)C1CC1; 111.5
C-H: CC(=O)NC=C(c1c[c]c(F)cc1)C1CC1 + [H] (hydrogen atom); 114.9
C-C: CC(=O)NC=[C]C1CC1 + Fc1cc[c]cc1; 115.0
C-F: CC(=O)NC=C(c1cc[c]cc1)C1CC1 + [F] (fluorine atom); 126.7

**Clc1nc(Cc2ccccc2)cs1**

C-H: Clc1nc([CH]c2ccccc2)cs1 + [H] (hydrogen atom); 81.0
C-C: [CH2]c1csc(Cl)n1 + [c]1ccccc1 (phenyl radical); 90.9
C-Cl: [Cl] (chlorine atom) + [c]1nc(Cc2ccccc2)cs1; 92.1
C-C: Clc1n[c]cs1 + [CH2]c1ccccc1 (benzyl radical); 94.5
C-H: Clc1nc(Cc2[c]cccc2)cs1 + [H] (hydrogen atom); 112.4
C-H: Clc1nc(Cc2c[c]ccc2)cs1 + [H] (hydrogen atom); 112.5
C-H: Clc1nc(Cc2cc[c]cc2)cs1 + [H] (hydrogen atom); 112.9
C-H: Clc1nc(Cc2ccccc2)[c]s1 + [H] (hydrogen atom); 118.4

**CCCC=Cc1cccc(CC)c1**

C-C: [CH2]C (ethyl radical) + [CH2]C=Cc1cccc(CC)c1; 69.7
C-C: [CH2]c1cccc(C=CCCC)c1 + [CH3] (methyl radical); 77.4
C-H: CC[CH]C=Cc1cccc(CC)c1 + [H] (hydrogen atom); 81.2
C-H: C[CH]c1cccc(C=CCCC)c1 + [H] (hydrogen atom); 87.3
C-C: [CH3] (methyl radical) + [CH2]CC=Cc1cccc(CC)c1; 89.7
C-H: C[CH]CC=Cc1cccc(CC)c1 + [H] (hydrogen atom); 99.0
C-C: [CH2]CC + [CH]=Cc1cccc(CC)c1; 100.8
C-H: [CH2]CCC=Cc1cccc(CC)c1 + [H] (hydrogen atom); 101.2
C-H: [CH2]Cc1cccc(C=CCCC)c1 + [H] (hydrogen atom); 101.8
C-C: CCCC=Cc1c[c]ccc1 + [CH2]C (ethyl radical); 102.0
C-H: CCCC=[C]c1cccc(CC)c1 + [H] (hydrogen atom); 103.8
C-H: CCC[C]=Cc1cccc(CC)c1 + [H] (hydrogen atom); 107.7
C-H: CCCC=Cc1[c]c(CC)ccc1 + [H] (hydrogen atom); 111.8
C-H: CCCC=Cc1c[c]cc(CC)c1 + [H] (hydrogen atom); 112.4
C-H: CCCC=Cc1cc[c]c(CC)c1 + [H] (hydrogen atom); 112.8
C-H: CCCC=Cc1[c]ccc(CC)c1 + [H] (hydrogen atom); 113.1
C-C: [CH]=CCCC + CCc1c[c]ccc1; 116.5